**Conformers of CP(C)[C@@H]1CCCCCCN1 (computed, isolated molecules, atoms numbered as in the SMILES, hydrogens last, ±0.1 kcal/mol)**

conformer: shape; ΔE (kcal/mol)
1: C1-P2-C4-C5 -163°; 0.00
2: C1-P2-C4-C5 37°; 0.65
3: C1-P2-C4-C5 -71°; 1.17
4: C1-P2-C4-C5 -166°; 1.22
5: C1-P2-C4-C5 179°; 2.56